# Computed bonds broken and formed (isolated molecules, 298.15 K, bond dissociation enthalpies in kJ/mol, ±2 kJ/mol)

O=P(O)(O)OC=CCF + water, O → phosphoric acid, O=P(O)(O)O + OC=CCF: ΔH -8.6 kJ/mol
  broken: P-O in O=P(O)(O)OC=CCF 365.7, O-H in water, O 496.4
  formed: P-O in phosphoric acid, O=P(O)(O)O 516.0, O-H in OC=CCF 354.7

CCN=[N+]=[N-] + hydrogen bromide, Br → CC(Br)N=[N+]=[N-] + hydrogen, [H][H]: ΔH 47.1 kJ/mol
  broken: C-H in CCN=[N+]=[N-] 377.0, Br-H in hydrogen bromide, Br 364.7
  formed: C-Br in CC(Br)N=[N+]=[N-] 259.2, H-H in hydrogen, [H][H] 435.4

CC(=O)CCC=S + bromine, BrBr → S=CCBr + CC(=O)CBr: ΔH -6.2 kJ/mol
  broken: C-C in CC(=O)CCC=S 270.1, Br-Br in bromine, BrBr 192.5
  formed: C-Br in S=CCBr 207.2, C-Br in CC(=O)CBr 261.6